Tautomeric equilibria (calculated, isolated molecules, 298.15 K, ±0.6 kcal/mol)

tautomer A: tautomer B; ΔH (A to B) (kcal/mol); ΔG (A to B) (kcal/mol); B at equilibrium (%)
- CC(C)N1CCC(Br)C=C1O: CC(C)N1CCC(Br)CC1=O; -20.2; -19.9; >99
- CC(C)N1CCC(C#N)C=C1O: CC(C)N1CCC(C#N)CC1=O; -22.0; -22.0; >99
- CC(C)N1CCC(C(C)(C)C)C=C1O: CC(C)N1CCC(C(C)(C)C)CC1=O; -24.0; -24.1; >99
- CC(C)N1CCC(C(F)(F)F)C=C1O: CC(C)N1CCC(C(F)(F)F)CC1=O; -22.6; -22.8; >99